Isomers, calculated (isolated molecules, 298.15 K)

C11H21ClO2 (±1 kJ/mol):

isomer: enthalpy above the lowest of these (kJ/mol)
- CC[C@H]1C[C@@H](OC)[C@H](Cl)CC[C@H]1OC: 0.0
- CC[C@H]1C[C@H](OC)[C@@H](Cl)CC[C@@H]1OC: 1.2
- CC[C@H]1C[C@@H](OC)[C@H](Cl)CC[C@@H]1OC: 3.1
- CC[C@H]1C[C@H](OC)[C@H](Cl)CC[C@H]1OC: 3.5

C10H16N2O (±2 kJ/mol):

- CC(C)(C)c1nccc(CCO)n1: 0.0
- COc1ccc([C@H](N)CCN)cc1: 74.8
- CC(=O)C[C@](N)(C#N)CC1CCC1: 114.5
- C#CN1CC[C@H]2[C@@H](NO)CCC[C@H]21: 358.1

C9H9F3O2 (±1 kJ/mol):

- C=C/C=C(/C(=O)OC(F)(F)F)C1CC1: 0.0
- C=C/C=C(\C(=O)OC(F)(F)F)C1CC1: 4.1